## Computed bonds broken and formed (isolated molecules, 298.15 K, bond dissociation enthalpies in kJ/mol, from a machine-learned potential, ±3 kJ/mol)

CC(=O)OC(C)Cc1ccc([N+](=O)[O-])cc1 + ClCl (chlorine) -> Cl (hydrogen chloride) + CC(=O)OC(C)Cc1ccc([N+](=O)[O-])cc1Cl; broken H-C in CC(=O)OC(C)Cc1ccc([N+](=O)[O-])cc1 474.8, Cl-Cl in ClCl (chlorine) 242.0; formed H-Cl in Cl (hydrogen chloride) 431.1, C-Cl in CC(=O)OC(C)Cc1ccc([N+](=O)[O-])cc1Cl 404.8; ΔH 716.8 - 835.9 = -119.1 kJ/mol

CC(=O)OC(C)Cc1ccccc1 + BrBr (bromine) -> CC(Br)Cc1ccccc1 + CC(=O)OBr; broken C-O in CC(=O)OC(C)Cc1ccccc1 381.8, Br-Br in BrBr (bromine) 192.5; formed C-Br in CC(Br)Cc1ccccc1 300.7, O-Br in CC(=O)OBr 177.8; ΔH 574.3 - 478.5 = 95.8 kJ/mol